Conformers of CC(C)COCOCc1ccc([N+](=O)[O-])cc1, calculated (gas phase, atoms numbered as in the SMILES, hydrogens last, from a machine-learned potential, ±0.4 kJ/mol)

conformer: shape, energy above the lowest (kJ/mol)
- 1: C1-C2-C4-O5 62°; C2-C4-O5-C6 167°; C4-O5-C6-O7 -72°; O5-C6-O7-C8 -62°; C6-O7-C8-C9 88°, 0.0
- 2: C1-C2-C4-O5 177°; C2-C4-O5-C6 -173°; C4-O5-C6-O7 -72°; O5-C6-O7-C8 -66°; C6-O7-C8-C9 93°, 1.0
- 3: C1-C2-C4-O5 62°; C2-C4-O5-C6 -173°; C4-O5-C6-O7 68°; O5-C6-O7-C8 63°; C6-O7-C8-C9 179°, 3.5
- 4: C1-C2-C4-O5 62°; C2-C4-O5-C6 178°; C4-O5-C6-O7 -67°; O5-C6-O7-C8 -60°; C6-O7-C8-C9 -65°, 4.5
- 5: C1-C2-C4-O5 -63°; C2-C4-O5-C6 -179°; C4-O5-C6-O7 67°; O5-C6-O7-C8 66°; C6-O7-C8-C9 -172°, 5.2